# Bonds broken and formed, calculated (gas phase, 298.15 K, bond dissociation enthalpies in kJ/mol, ±1.9 kJ/mol)

CN(C)C(=O)C[SiH3] + Br -> O=C(Br)C[SiH3] + CNC
Broken: C-N in CN(C)C(=O)C[SiH3] 376.0, Br-H in Br 364.7
Formed: C-Br in O=C(Br)C[SiH3] 289.7, N-H in CNC 392.6
ΔH = 740.7 - 682.3 = 58.4 kJ/mol